## Conformers (computed, gas phase, atoms numbered as in the SMILES, hydrogens last, from a machine-learned potential, ±0.004 eV)

### CC/C(=N/C)B(O)O

conformer: shape | relative energy (eV)
1: C1-C2-C3-N4 -117°; C2-C3-B6-O7 -120°; C3-B6-O7-H17 -2°; C3-B6-O8-H18 -177° | 0.000
2: C1-C2-C3-N4 -120°; C2-C3-B6-O7 -103°; C3-B6-O7-H17 -2°; C3-B6-O8-H18 3° | 0.072

18
CC/C(=N/C)B(O)O conformer 1, 0.000 eV
C 1.9041 -1.2978 0.4496
C 1.1208 -0.8993 -0.7997
C -0.1380 -0.1475 -0.4497
N -1.2586 -0.6761 -0.7703
C -2.4919 0.0329 -0.4774
B 0.0708 1.2328 0.3171
O -0.4346 1.4970 1.5572
O 0.8523 2.1721 -0.2730
H 2.8267 -1.8106 0.1844
H 1.3137 -1.9656 1.0764
H 2.1736 -0.4250 1.0470
H 1.7434 -0.2553 -1.4250
H 0.8426 -1.7778 -1.3797
H -3.0747 0.0991 -1.3945
H -3.0792 -0.5555 0.2285
H -2.3622 1.0443 -0.0786
H -0.9617 0.7799 1.9096
H 0.9528 2.9525 0.2781

18
CC/C(=N/C)B(O)O conformer 2, 0.072 eV
C -0.2312 1.7223 -1.5709
C -0.2054 1.5731 -0.0511
C -0.1384 0.1267 0.3741
N -1.0975 -0.3274 1.0907
C -1.0477 -1.7153 1.5187
B 1.1212 -0.7226 -0.1181
O 1.0508 -1.6106 -1.1453
O 2.3530 -0.5718 0.4375
H -0.2770 2.7716 -1.8561
H -1.1041 1.2218 -1.9899
H 0.6587 1.2924 -2.0324
H 0.6670 2.1030 0.3438
H -1.0939 2.0138 0.3987
H -1.1091 -1.7453 2.6054
H -1.9266 -2.2329 1.1353
H -0.1519 -2.2622 1.2040
H 0.1701 -1.6825 -1.5125
H 2.3620 0.0460 1.1681

### CC/C(=N\C)B(O)O

1: C1-C2-C3-N4 97°; C2-C3-B6-O7 178°; C3-B6-O7-H17 0°; C3-B6-O8-H18 -180°; hydrogen bond O7-H···N4 2.18 Å | 0.000
2: C1-C2-C3-N4 -92°; C2-C3-B6-O7 0°; C3-B6-O7-H17 0°; C3-B6-O8-H18 0°; hydrogen bond O8-H···N4 2.17 Å | 0.147
3: C1-C2-C3-N4 96°; C2-C3-B6-O7 -3°; C3-B6-O7-H17 -1°; C3-B6-O8-H18 0°; hydrogen bond O8-H···N4 2.17 Å | 0.151

18
CC/C(=N\C)B(O)O conformer 1, 0.000 eV
C 0.3199 1.2112 -1.5890
C 0.8152 0.8436 -0.1883
C -0.1276 -0.1316 0.4666
N 0.0146 -1.4077 0.5060
C 1.1894 -2.0193 -0.1016
B -1.4601 0.3666 1.1635
O -2.2941 -0.5481 1.7102
O -1.7412 1.6971 1.2023
H 0.2804 0.3330 -2.2328
H 0.9775 1.9445 -2.0522
H -0.6810 1.6377 -1.5387
H 0.8500 1.7460 0.4225
H 1.8253 0.4387 -0.2380
H 2.0668 -1.8545 0.5262
H 1.4025 -1.6231 -1.0957
H 1.0269 -3.0902 -0.1790
H -1.8942 -1.4173 1.5655
H -2.5703 1.8734 1.6524

18
CC/C(=N\C)B(O)O conformer 2, 0.147 eV
C 1.3558 -1.0376 0.9865
C 1.0651 -0.2832 -0.3122
C -0.2354 0.4804 -0.2119
N -1.3933 0.0462 -0.5555
C -1.5755 -1.2792 -1.1168
B -0.2804 1.9453 0.4191
O 0.8171 2.5952 0.8955
O -1.4727 2.5705 0.4904
H 0.5941 -1.7947 1.1677
H 2.3257 -1.5300 0.9460
H 1.3532 -0.3609 1.8412
H 1.8727 0.4251 -0.5126
H 1.0581 -0.9725 -1.1546
H -2.4013 -1.7574 -0.5936
H -0.7020 -1.9294 -1.0628
H -1.8747 -1.1740 -2.1594
H 1.6245 2.0901 0.8108
H -2.1311 1.9662 0.1220

18
CC/C(=N\C)B(O)O conformer 3, 0.151 eV
C -0.7272 -1.7226 -0.5945
C -0.9555 -0.2094 -0.5425
C 0.0581 0.4504 0.3603
N 1.1534 0.9908 -0.0348
C 1.4702 1.0280 -1.4571
B -0.1233 0.4804 1.9441
O -1.2138 -0.0191 2.5888
O 0.8592 1.0310 2.6848
H -1.4806 -2.2098 -1.2106
H 0.2534 -1.9503 -1.0098
H -0.7695 -2.1604 0.4029
H -0.9127 0.2089 -1.5470
H -1.9611 -0.0057 -0.1658
H 2.4744 1.4208 -1.5829
H 0.7786 1.6814 -1.9917
H 1.4238 0.0378 -1.9135
H -1.8714 -0.3822 1.9975
H 1.5440 1.3301 2.0718

### CC[C@@H]1CC[C@H](N(C)C)C[C@@H]1CCO

1: C1-C2-C3-C4 -58°; C5-C6-N7-C8 73°; C10-C11-C12-C13 180°; C11-C12-C13-O14 -57°; C12-C13-O14-H39 -176°; C2 on C3 axial; N7 on C6 equatorial; C12 on C11 equatorial | 0.000
2: C1-C2-C3-C4 -58°; C5-C6-N7-C8 -53°; C10-C11-C12-C13 179°; C11-C12-C13-O14 -55°; C12-C13-O14-H39 -60°; C2 on C3 axial; N7 on C6 equatorial; C12 on C11 equatorial | 0.003
3: C1-C2-C3-C4 -57°; C5-C6-N7-C8 161°; C10-C11-C12-C13 179°; C11-C12-C13-O14 -61°; C12-C13-O14-H39 67°; C2 on C3 axial; N7 on C6 equatorial; C12 on C11 equatorial | 0.010
4: C1-C2-C3-C4 -57°; C5-C6-N7-C8 -54°; C10-C11-C12-C13 177°; C11-C12-C13-O14 -174°; C12-C13-O14-H39 -179°; C2 on C3 axial; N7 on C6 equatorial; C12 on C11 equatorial | 0.018
5: C1-C2-C3-C4 -69°; C5-C6-N7-C8 163°; C10-C11-C12-C13 175°; C11-C12-C13-O14 77°; C12-C13-O14-H39 67°; C2 on C3 axial; N7 on C6 equatorial; C12 on C11 equatorial | 0.056

### CC[C@@H]1CC[C@H](N(C)C)C[C@H]1CCO

1: C1-C2-C3-C4 -54°; C5-C6-N7-C8 62°; C10-C11-C12-C13 -53°; C11-C12-C13-O14 -52°; C12-C13-O14-H39 -59°; C2 on C3 equatorial; N7 on C6 axial; C12 on C11 equatorial | 0.000
2: C1-C2-C3-C4 -171°; C5-C6-N7-C8 72°; C10-C11-C12-C13 -56°; C11-C12-C13-O14 -58°; C12-C13-O14-H39 69°; C2 on C3 axial; N7 on C6 equatorial; C12 on C11 axial | 0.097
3: C1-C2-C3-C4 -63°; C5-C6-N7-C8 -72°; C10-C11-C12-C13 -58°; C11-C12-C13-O14 82°; C12-C13-O14-H39 178°; C2 on C3 axial; N7 on C6 equatorial; C12 on C11 axial | 0.105
4: C1-C2-C3-C4 -62°; C5-C6-N7-C8 178°; C10-C11-C12-C13 -64°; C11-C12-C13-O14 -174°; C12-C13-O14-H39 -179°; C2 on C3 axial; N7 on C6 equatorial; C12 on C11 axial | 0.108
5: C1-C2-C3-C4 -56°; C5-C6-N7-C8 158°; C10-C11-C12-C13 -53°; C11-C12-C13-O14 -54°; C12-C13-O14-H39 -176°; C2 on C3 equatorial; N7 on C6 axial; C12 on C11 equatorial | 0.211

### C=CC[C@@H](N)OC(F)(F)F

1: C1-C2-C3-C4 112°; C2-C3-C4-N5 -60°; C3-C4-N5-H17 54°; C3-C4-O6-C7 147°; C4-O6-C7-F8 175° | 0.000
2: C1-C2-C3-C4 118°; C2-C3-C4-N5 64°; C3-C4-N5-H17 -178°; C3-C4-O6-C7 145°; C4-O6-C7-F8 54° | 0.033
3: C1-C2-C3-C4 121°; C2-C3-C4-N5 173°; C3-C4-N5-H17 179°; C3-C4-O6-C7 144°; C4-O6-C7-F8 -65° | 0.048
4: C1-C2-C3-C4 109°; C2-C3-C4-N5 -61°; C3-C4-N5-H17 178°; C3-C4-O6-C7 69°; C4-O6-C7-F8 41° | 0.060
5: C1-C2-C3-C4 -128°; C2-C3-C4-N5 59°; C3-C4-N5-H17 178°; C3-C4-O6-C7 145°; C4-O6-C7-F8 173° | 0.065

18
C=CC[C@@H](N)OC(F)(F)F conformer 1, 0.000 eV
C 0.0664 1.0015 2.7160
C 0.5665 0.8833 1.4866
C 0.8479 -0.4315 0.8265
C -0.0803 -0.6970 -0.3469
N -1.4328 -0.7319 0.0596
O 0.2155 0.3851 -1.3154
C 0.1075 0.0490 -2.5956
F 0.2870 1.1243 -3.3441
F -1.0960 -0.4725 -2.9018
F 1.0098 -0.8710 -2.9708
H -0.1552 0.1294 3.3172
H -0.1236 1.9705 3.1544
H 0.7771 1.7727 0.9050
H 1.8725 -0.4549 0.4555
H 0.7189 -1.2452 1.5389
H 0.1773 -1.6333 -0.8374
H -1.6935 0.1043 0.5632
H -2.0651 -0.8828 -0.7109

18
C=CC[C@@H](N)OC(F)(F)F conformer 2, 0.033 eV
C 2.5786 1.4901 -0.7319
C 1.4001 1.5356 -0.1135
C 0.1676 0.8677 -0.6388
C -0.3563 -0.1881 0.3153
N -0.7702 0.3755 1.5474
O -1.4604 -0.8404 -0.4155
C -1.5997 -2.1433 -0.1929
F -1.6990 -2.4427 1.1164
F -0.5667 -2.8629 -0.6547
F -2.6968 -2.5716 -0.7930
H 2.7011 0.9598 -1.6673
H 3.4483 1.9809 -0.3202
H 1.3032 2.0631 0.8268
H 0.3713 0.3975 -1.5992
H -0.6307 1.5993 -0.7940
H 0.4019 -0.9462 0.5023
H -1.0835 -0.3266 2.2003
H -1.5086 1.0522 1.4124

18
C=CC[C@@H](N)OC(F)(F)F conformer 3, 0.048 eV
C -2.6074 0.4282 0.8385
C -1.7668 -0.4605 0.3159
C -0.9267 -0.2141 -0.8966
C 0.5573 -0.3634 -0.6267
N 1.3141 -0.2772 -1.8232
O 0.8835 0.7038 0.3337
C 1.7939 0.3917 1.2495
F 1.3835 -0.5722 2.0859
F 2.0740 1.4654 1.9669
F 2.9444 -0.0579 0.7096
H -2.7222 1.4128 0.4049
H -3.1980 0.1967 1.7125
H -1.6668 -1.4359 0.7806
H -1.1083 0.7905 -1.2842
H -1.1764 -0.9267 -1.6836
H 0.7703 -1.3121 -0.1362
H 2.3038 -0.3670 -1.6472
H 1.1478 0.5980 -2.3003

18
C=CC[C@@H](N)OC(F)(F)F conformer 4, 0.060 eV
C -1.9685 1.1659 1.4552
C -0.7299 0.7785 1.1531
C -0.3717 -0.6158 0.7404
C -0.0104 -0.7114 -0.7363
N -1.0996 -0.3331 -1.5491
O 1.1345 0.1745 -1.0574
C 2.3356 -0.1359 -0.5751
F 2.6057 -1.4484 -0.6362
F 2.4939 0.2192 0.7115
F 3.2591 0.5068 -1.2746
H -2.7965 0.4695 1.4313
H -2.1823 2.1847 1.7440
H 0.0787 1.4985 1.1849
H -1.2166 -1.2853 0.8988
H 0.4639 -0.9824 1.3351
H 0.3067 -1.7184 -0.9943
H -0.8627 -0.3533 -2.5294
H -1.4398 0.5863 -1.3020

### NCc1ccnc(Br)c1

1: H10-N1-C2-C3 172°; N1-C2-C3-C4 -33° | 0.000
2: H10-N1-C2-C3 -71°; N1-C2-C3-C4 158° | 0.002
3: H10-N1-C2-C3 -57°; N1-C2-C3-C4 89° | 0.023

16
NCc1ccnc(Br)c1 conformer 1, 0.000 eV
N 1.1071 -1.4994 1.6632
C 0.8129 -0.0863 1.4584
C 0.1153 0.1415 0.1422
C 0.3793 -0.6542 -0.9721
C -0.2718 -0.3747 -2.1621
N -1.1535 0.6240 -2.3139
C -1.3885 1.3586 -1.2480
Br -2.6462 2.7641 -1.4476
C -0.7994 1.1765 -0.0008
H 1.6901 -1.6222 2.4789
H 0.2530 -2.0161 1.8282
H 1.7639 0.4494 1.4373
H 0.2116 0.3671 2.2533
H 1.0729 -1.4775 -0.8980
H -0.0885 -0.9731 -3.0444
H -1.0583 1.8222 0.8255

16
NCc1ccnc(Br)c1 conformer 2, 0.002 eV
N 1.7313 -1.4440 1.0115
C 1.4202 -0.8475 -0.2798
C 0.1466 -0.0422 -0.2323
C -0.0957 0.9573 -1.1751
C -1.2880 1.6583 -1.1237
N -2.2375 1.4376 -0.2035
C -1.9843 0.4934 0.6775
Br -3.3217 0.1827 1.9857
C -0.8287 -0.2812 0.7258
H 2.0279 -0.7338 1.6679
H 2.4925 -2.1014 0.9208
H 1.2806 -1.6597 -0.9956
H 2.2138 -0.2080 -0.6811
H 0.6364 1.1892 -1.9366
H -1.5029 2.4385 -1.8414
H -0.6904 -1.0392 1.4800

16
NCc1ccnc(Br)c1 conformer 3, 0.023 eV
N -0.4533 2.2787 -1.0863
C -1.2123 1.1953 -0.4646
C -0.3647 0.0593 0.0504
C 0.1480 0.0651 1.3476
C 0.9731 -0.9712 1.7532
N 1.3160 -1.9969 0.9620
C 0.8213 -1.9858 -0.2582
Br 1.3062 -3.4337 -1.3810
C -0.0184 -1.0041 -0.7745
H 0.2268 2.6454 -0.4326
H 0.0721 1.9233 -1.8748
H -1.9218 0.8167 -1.1996
H -1.7917 1.6158 0.3569
H -0.0967 0.8638 2.0350
H 1.3822 -0.9953 2.7543
H -0.3870 -1.0765 -1.7879